Computed bond dissociation enthalpy by substituent (gas phase, 298.15 K, machine-learned potential, ±0.6 kcal/mol)

substituent: molecule, product, bond dissociation enthalpy (kcal/mol)
acetamido: COC(=O)c1ccc2cccc(NC(C)=O)c2c1, COC(=O)c1c[c]c2cccc(NC(C)=O)c2c1 + [H], 113.3
ethynyl: C#Cc1cccc2ccc(C(=O)OC)cc12, C#Cc1cccc2[c]cc(C(=O)OC)cc12 + [H], 113.4
amino: COC(=O)c1ccc2cccc(N)c2c1, COC(=O)c1c[c]c2cccc(N)c2c1 + [H], 113.2
cyclopropyl: COC(=O)c1ccc2cccc(C3CC3)c2c1, COC(=O)c1c[c]c2cccc(C3CC3)c2c1 + [H], 113.2
vinyl: C=Cc1cccc2ccc(C(=O)OC)cc12, C=Cc1cccc2[c]cc(C(=O)OC)cc12 + [H], 113.2
nitro: COC(=O)c1ccc2cccc([N+](=O)[O-])c2c1, COC(=O)c1c[c]c2cccc([N+](=O)[O-])c2c1 + [H], 113.6
fluoro: COC(=O)c1ccc2cccc(F)c2c1, COC(=O)c1c[c]c2cccc(F)c2c1 + [H], 113.6
hydroxy: COC(=O)c1ccc2cccc(O)c2c1, COC(=O)c1c[c]c2cccc(O)c2c1 + [H], 113.4
acetoxy: COC(=O)c1ccc2cccc(OC(C)=O)c2c1, COC(=O)c1c[c]c2cccc(OC(C)=O)c2c1 + [H], 113.4
methyl: COC(=O)c1ccc2cccc(C)c2c1, COC(=O)c1c[c]c2cccc(C)c2c1 + [H], 113.2
carbamoyl: COC(=O)c1ccc2cccc(C(N)=O)c2c1, COC(=O)c1c[c]c2cccc(C(N)=O)c2c1 + [H], 113.3
ethyl: CCc1cccc2ccc(C(=O)OC)cc12, CCc1cccc2[c]cc(C(=O)OC)cc12 + [H], 113.1

acetyl: CC(=O)CC(=O)OC(C)CF, [CH2]C(C)=O + CC(CF)O[C]=O, 86.6
H: CC(=O)OC(C)CF, [CH3] + CC(CF)O[C]=O, 94.7
2-oxopropyl: CC(=O)CCC(=O)OC(C)CF, [CH2]CC(C)=O + CC(CF)O[C]=O, 95.4
methoxy: COCC(=O)OC(C)CF, [CH2]OC + CC(CF)O[C]=O, 87.9
carboxy: CC(CF)OC(=O)CC(=O)O, CC(CF)O[C]=O + [CH2]C(=O)O, 87.5
dimethylamino: CC(CF)OC(=O)CN(C)C, CC(CF)O[C]=O + [CH2]N(C)C, 83.8
2-thienyl: CC(CF)OC(=O)Cc1cccs1, CC(CF)O[C]=O + [CH2]c1cccs1, 77.9
carboxymethyl: CC(CF)OC(=O)CCC(=O)O, CC(CF)O[C]=O + [CH2]CC(=O)O, 95.3

ethyl: CCC(NC(=O)c1ccccc1)C(C)C, CCC(N[C]=O)C(C)C + [c]1ccccc1, 100.3
ethynyl: C#CC(NC(=O)c1ccccc1)C(C)C, C#CC(N[C]=O)C(C)C + [c]1ccccc1, 101.4
vinyl: C=CC(NC(=O)c1ccccc1)C(C)C, C=CC(N[C]=O)C(C)C + [c]1ccccc1, 101.1
amino: CC(C)C(N)NC(=O)c1ccccc1, CC(C)C(N)N[C]=O + [c]1ccccc1, 100.9
cyclopropyl: CC(C)C(NC(=O)c1ccccc1)C1CC1, CC(C)C(N[C]=O)C1CC1 + [c]1ccccc1, 100.9
tert-butyl: CC(C)C(NC(=O)c1ccccc1)C(C)(C)C, CC(C)C(N[C]=O)C(C)(C)C + [c]1ccccc1, 101.1
mercapto: CC(C)C(S)NC(=O)c1ccccc1, CC(C)C(S)N[C]=O + [c]1ccccc1, 101.5
carboxy: CC(C)C(NC(=O)c1ccccc1)C(=O)O, CC(C)C(N[C]=O)C(=O)O + [c]1ccccc1, 101.8
cyano: CC(C)C(C#N)NC(=O)c1ccccc1, CC(C)C(C#N)N[C]=O + [c]1ccccc1, 102.5
aminomethyl: CC(C)C(CN)NC(=O)c1ccccc1, CC(C)C(CN)N[C]=O + [c]1ccccc1, 102.3
formyl: CC(C)C(C=O)NC(=O)c1ccccc1, CC(C)C(C=O)N[C]=O + [c]1ccccc1, 102.2
methoxy: COC(NC(=O)c1ccccc1)C(C)C, COC(N[C]=O)C(C)C + [c]1ccccc1, 100.8